Bonds broken and formed (computed, isolated molecules, 298.15 K, bond dissociation enthalpies in kJ/mol, ±2 kJ/mol):

Cc1ccc(C=C(O)C[N+](=O)[O-])cc1 + hydrogen, [H][H] → Cc1ccc(C=CC[N+](=O)[O-])cc1 + water, O; broken C-O in Cc1ccc(C=C(O)C[N+](=O)[O-])cc1 465.4, H-H in hydrogen, [H][H] 435.4; formed C-H in Cc1ccc(C=CC[N+](=O)[O-])cc1 462.8, O-H in water, O 496.4; ΔH 900.8 - 959.2 = -58.4 kJ/mol